# Computed electron affinities of radicals (isolated molecules, 298.15 K, ±2 kJ/mol)

radical                      anion                         electron affinity (kJ/mol)
[CH2]C(=O)OC1CCCC(O)N1       [CH2-]C(=O)OC1CCCC(O)N1       190.9
CC(=O)OC1CCCC([O])N1         CC(=O)OC1CCCC([O-])N1         230.4
CC[C](C(=O)O)C(=O)NCC(N)=O   CC[C-](C(=O)O)C(=O)NCC(N)=O   284.7
CCC(C([O])=O)C(=O)NCC(N)=O   CCC(C(=O)[O-])C(=O)NCC(N)=O   430.4
CCC(C(=O)O)C(=O)[N]CC(N)=O   CCC(C(=O)O)C(=O)[N-]CC(N)=O   395.8
CCC(C(=O)O)C(=O)N[CH]C(N)=O  CCC(C(=O)O)C(=O)N[CH-]C(N)=O  217.2
CCC(C(=O)O)C(=O)NCC([NH])=O  CCC(C(=O)O)C(=O)NCC([NH-])=O  358.3